A distorted molecule, computed positions (nm) and forces (kJ/mol/nm, ±9). Atoms in the order of the SMILES, hydrogens last

## O=C(O)C(=O)/C=C\[C@@H](O)S

Energy above the relaxed shape: 51.6 kJ/mol

16
positions, forces
O -0.1714 -0.1057 0.2897 -180 -193 532
C -0.2082 -0.0685 0.1819 18 -283 738
O -0.3358 -0.0586 0.1457 324 17 -36
C -0.1068 -0.0302 0.0802 -3754 2251 -6369
O -0.1611 0.0100 -0.0359 1909 -1416 4073
C 0.0307 -0.0347 0.0999 1258 -502 1296
C 0.1273 0.0085 0.0174 40 115 -358
C 0.1101 0.0725 -0.1161 -26 64 24
O 0.2208 0.1571 -0.1341 37 -4 0
S 0.0970 -0.0550 -0.2465 -13 -30 66
H -0.3356 -0.0268 0.0538 105 38 -76
H 0.0562 -0.0784 0.1954 340 1 44
H 0.2309 -0.0018 0.0476 -35 -22 27
H 0.0154 0.1258 -0.1230 -30 -36 38
H 0.2180 0.1907 -0.2240 -1 -4 9
H 0.2171 -0.1088 -0.2214 4 6 -7